**Conformers, calculated (gas phase, atoms numbered as in the SMILES, hydrogens last, from a machine-learned potential, ±0.1 kcal/mol)**

CNC(=O)[C@H]1O[C@H](O[C@@H](Cl)C(F)(F)F)[C@H](C(=O)O)[C@@H]1P(C)C:

conformer	shape	ΔE (kcal/mol)
1	C1-N2-C3-O4 -2°; N2-C3-C5-O6 -12°; O6-C7-O8-C9 57°; C7-O8-C9-Cl10 72°; O8-C9-C11-F12 61°	0.00
2	C1-N2-C3-O4 -2°; N2-C3-C5-O6 -8°; O6-C7-O8-C9 69°; C7-O8-C9-Cl10 79°; O8-C9-C11-F12 -55°	3.10
3	C1-N2-C3-O4 3°; N2-C3-C5-O6 105°; O6-C7-O8-C9 58°; C7-O8-C9-Cl10 73°; O8-C9-C11-F12 -59°	3.11
4	C1-N2-C3-O4 -3°; N2-C3-C5-O6 -6°; O6-C7-O8-C9 69°; C7-O8-C9-Cl10 -76°; O8-C9-C11-F12 -75°	4.61
5	C1-N2-C3-O4 3°; N2-C3-C5-O6 110°; O6-C7-O8-C9 71°; C7-O8-C9-Cl10 79°; O8-C9-C11-F12 62°; hydrogen bond O18-H···O6 1.99 Å	6.04

CNC(=O)[C@H]1O[C@@H](O[C@H](Cl)C(F)(F)F)[C@H](C(=O)O)[C@H]1P(C)C:

conformer	shape	ΔE (kcal/mol)
1	C1-N2-C3-O4 -1°; N2-C3-C5-O6 -27°; O6-C7-O8-C9 -67°; C7-O8-C9-Cl10 -77°; O8-C9-C11-F12 60°; hydrogen bond N2-H···O8 2.21 Å	0.00
2	C1-N2-C3-O4 -4°; N2-C3-C5-O6 -31°; O6-C7-O8-C9 -67°; C7-O8-C9-Cl10 -77°; O8-C9-C11-F12 -179°; hydrogen bond N2-H···O8 2.17 Å	0.64
3	C1-N2-C3-O4 -7°; N2-C3-C5-O6 155°; O6-C7-O8-C9 -41°; C7-O8-C9-Cl10 -66°; O8-C9-C11-F12 -59°	2.80
4	C1-N2-C3-O4 -7°; N2-C3-C5-O6 156°; O6-C7-O8-C9 -41°; C7-O8-C9-Cl10 -66°; O8-C9-C11-F12 -178°	2.85
5	C1-N2-C3-O4 -1°; N2-C3-C5-O6 -13°; O6-C7-O8-C9 -77°; C7-O8-C9-Cl10 74°; O8-C9-C11-F12 -162°	3.89

CNC(=O)[C@H]1O[C@@H](O[C@H](Cl)C(F)(F)F)[C@@H](C(=O)O)[C@H]1P(C)C:

conformer	shape	ΔE (kcal/mol)
1	C1-N2-C3-O4 7°; N2-C3-C5-O6 -24°; O6-C7-O8-C9 -59°; C7-O8-C9-Cl10 -74°; O8-C9-C11-F12 59°; hydrogen bond N2-H···O17 2.09 Å	0.00
2	C1-N2-C3-O4 -3°; N2-C3-C5-O6 -137°; O6-C7-O8-C9 -54°; C7-O8-C9-Cl10 -65°; O8-C9-C11-F12 61°	1.49
3	C1-N2-C3-O4 5°; N2-C3-C5-O6 -14°; O6-C7-O8-C9 -62°; C7-O8-C9-Cl10 -76°; O8-C9-C11-F12 180°	1.63
4	C1-N2-C3-O4 13°; N2-C3-C5-O6 10°; O6-C7-O8-C9 -67°; C7-O8-C9-Cl10 -82°; O8-C9-C11-F12 57°	2.21
5	C1-N2-C3-O4 10°; N2-C3-C5-O6 -4°; O6-C7-O8-C9 -74°; C7-O8-C9-Cl10 -86°; O8-C9-C11-F12 176°	2.23

CNC(=O)[C@H]1OC[C@H]1OC(F)(F)F:

conformer	shape	ΔE (kcal/mol)
1	C1-N2-C3-O4 1°; N2-C3-C5-O6 -3°; C7-C8-O9-C10 -96°; C8-O9-C10-F11 175°; hydrogen bond N2-H···O6 2.18 Å	0.00
2	C1-N2-C3-O4 -2°; N2-C3-C5-O6 -3°; C7-C8-O9-C10 -152°; C8-O9-C10-F11 -174°; hydrogen bond N2-H···O6 2.15 Å	0.13
3	C1-N2-C3-O4 -3°; N2-C3-C5-O6 -3°; C7-C8-O9-C10 -153°; C8-O9-C10-F11 -52°; hydrogen bond N2-H···O6 2.16 Å	0.14